Reaction energies, calculated (isolated molecules, 298.15 K, from a machine-learned potential, ±3 kJ/mol)

reaction,type,reaction enthalpy (kJ/mol)
Cc1cc(CN)n[nH]1 + ClCl (chlorine) ⇌ Cc1cc(C(N)Cl)n[nH]1 + Cl (hydrogen chloride),chlorination of a saturated carbon,-144.5
N#Cc1nccc(F)n1 + ClCl (chlorine) ⇌ N#Cc1nc(F)cc(Cl)n1 + Cl (hydrogen chloride),chlorination of the aromatic ring,-119.5
CC#CC1CC1C(C)=O + [H][H] (hydrogen) ⇌ CC=CC1CC1C(C)=O,hydrogenation of the C#C bond to C=C,-161.5
NC(=O)C=[O+][O-] + O (water) ⇌ N (ammonia) + O=C(O)C=[O+][O-],hydrolysis of the C(=O)-N bond,15.2
CC(=O)CCCCN + ClCl (chlorine) ⇌ CC(=O)CCC(Cl)CN + Cl (hydrogen chloride),chlorination of a saturated carbon,-140.5
C1CC2OCCC2O1 + ClCl (chlorine) ⇌ ClC12CCOC1CCO2 + Cl (hydrogen chloride),chlorination of a saturated carbon,-141.0
c1ccc2sccc2c1 + ClCl (chlorine) ⇌ Clc1ccc2ccsc2c1 + Cl (hydrogen chloride),chlorination of the aromatic ring,-121.6
CS(=O)CB(O)O + ClCl (chlorine) ⇌ O=S(CCl)CB(O)O + Cl (hydrogen chloride),chlorination of a saturated carbon,-96.2